Proton affinities of C1NC2c3nn[nH]c3CCC2S1, calculated (isolated molecules, 298.15 K, ±2 kJ/mol):

{"ion_formed": "C1[NH2+]C2c3nn[nH]c3CCC2S1", "atom": "N", "proton_affinity_kj_per_mol": 931}
{"ion_formed": "C1NC2c3[nH+]n[nH]c3CCC2S1", "atom": "N", "proton_affinity_kj_per_mol": 928}
{"ion_formed": "C1NC2c3n[nH+][nH]c3CCC2S1", "atom": "N", "proton_affinity_kj_per_mol": 874}
{"ion_formed": "C1NC2c3nn[nH]c3CCC2[SH+]1", "atom": "S", "proton_affinity_kj_per_mol": 851}